Computed reaction enthalpies from bond strengths (isolated molecules, 298.15 K, bond dissociation enthalpies in kJ/mol, machine-learned potential, ±3 kJ/mol)

C[Si](C)(C)C(O)C(O)Cc1ccc(N)cc1 + hydrogen bromide (Br) -> Nc1ccc(Br)cc1 + CC(O)C(O)[Si](C)(C)C
Broken: C-C in C[Si](C)(C)C(O)C(O)Cc1ccc(N)cc1 441.6, Br-H in hydrogen bromide (Br) 364.7
Formed: C-Br in Nc1ccc(Br)cc1 347.1, C-H in CC(O)C(O)[Si](C)(C)C 426.2
ΔH = 806.3 - 773.3 = 33.0 kJ/mol